**Computed geometry of CS(=O)(=O)C[C@]12CCNCC[C@H]3CC[C@]31COC2, C13H23NO3S (gas phase, Å, at the energy minimum)**

41
CS(=O)(=O)C[C@]12CCNCC[C@H]3CC[C@]31COC2
C -0.25 4.28 -0.45
S -0.96 2.76 -1.00
O -0.92 2.76 -2.44
O -2.22 2.60 -0.33
C 0.20 1.56 -0.38
C 0.09 0.14 -0.96
C -1.35 -0.35 -1.13
C -2.17 -0.54 0.14
N -1.77 -1.75 0.86
C -1.30 -1.55 2.22
C -0.04 -0.69 2.29
C 1.12 -1.04 1.36
C 1.37 -2.55 1.05
C 1.00 -2.31 -0.43
C 1.07 -0.78 -0.18
C 2.42 -0.24 -0.67
O 2.22 0.22 -2.00
C 0.83 0.12 -2.31
H -0.95 5.06 -0.76
H 0.71 4.43 -0.92
H -0.17 4.27 0.63
H 1.19 1.97 -0.61
H 0.07 1.58 0.70
H -1.33 -1.30 -1.66
H -1.87 0.36 -1.78
H -3.22 -0.61 -0.15
H -2.10 0.34 0.78
H -2.53 -2.41 0.87
H -1.09 -2.53 2.64
H -2.05 -1.08 2.87
H -0.31 0.35 2.16
H 0.33 -0.77 3.32
H 2.01 -0.56 1.78
H 2.41 -2.84 1.20
H 0.73 -3.25 1.58
H -0.01 -2.66 -0.65
H 1.69 -2.69 -1.18
H 2.76 0.59 -0.05
H 3.19 -1.01 -0.66
H 0.55 0.95 -2.96
H 0.62 -0.83 -2.82

Rotational constants (GHz): 0.602, 0.334, 0.271